## Vibrations (calculated, isolated molecules, harmonic)

### CC(=O)C[C@@H](CO)COc1ccccc1, C12H16O3

Frequencies (harmonic, cm-1): 33, 42, 51, 96, 121, 129, 160, 173, 183, 217, 242, 258, 354, 373, 417, 420, 490, 515, 516, 520, 612, 621, 622, 678, 703, 765, 777, 832, 835, 861, 900, 912, 964, 970, 979, 998, 1007, 1014, 1038, 1049, 1076, 1101, 1104, 1120, 1162, 1172, 1191, 1194, 1227, 1254, 1280, 1285, 1325, 1342, 1350, 1360, 1386, 1403, 1414, 1429, 1442, 1470, 1482, 1486, 1492, 1515, 1518, 1536, 1638, 1652, 1756, 3003, 3040, 3042, 3045, 3050, 3053, 3096, 3101, 3116, 3163, 3184, 3191, 3202, 3212, 3220, 3746
Zero-point energy: 164.5 kcal/mol
Entropy at 298.15 K (vibrations below 60 cm^-1 counted as 60): 506.8 J/(mol K)
Rotational constants (GHz): 1.162, 0.336, 0.296

### CS(=O)(=O)[C@@H]1C(=O)N[C@@H]1[SiH3], C4H9NO3SSi

Frequencies (harmonic, cm-1): 63, 80, 120, 140, 188, 212, 226, 255, 288, 334, 357, 385, 486, 497, 538, 552, 630, 670, 708, 759, 813, 849, 923, 937, 955, 976, 984, 991, 995, 1046, 1142, 1177, 1203, 1220, 1286, 1300, 1359, 1371, 1377, 1456, 1466, 1850, 2230, 2288, 2305, 3056, 3059, 3125, 3169, 3175, 3612
Zero-point energy: 84.6 kcal/mol
Entropy at 298.15 K (vibrations below 60 cm^-1 counted as 60): 434.8 J/(mol K)
Rotational constants (GHz): 1.284, 1.048, 0.689

### CC(=O)[C@@H]1CC[C@H](S)C1, C7H12OS

Frequencies (harmonic, cm-1): 46, 87, 131, 158, 213, 281, 303, 336, 351, 367, 569, 588, 602, 644, 714, 751, 848, 914, 927, 934, 962, 978, 987, 1033, 1040, 1086, 1111, 1179, 1187, 1206, 1226, 1249, 1304, 1312, 1319, 1342, 1352, 1381, 1403, 1472, 1485, 1486, 1498, 1512, 1768, 2681, 3029, 3041, 3047, 3064, 3072, 3090, 3106, 3111, 3118, 3125, 3164
Zero-point energy: 111.9 kcal/mol
Entropy at 298.15 K (vibrations below 60 cm^-1 counted as 60): 403.1 J/(mol K)
Rotational constants (GHz): 2.096, 1.037, 0.904

### CO[C@@]1(CCCc2ccco2)OCCC[C@@H]2CCCCCC[C@@H]21, C20H32O3

Frequencies (harmonic, cm-1): 20, 26, 36, 57, 81, 110, 123, 127, 151, 156, 177, 191, 202, 219, 231, 248, 261, 267, 307, 311, 320, 333, 340, 350, 380, 394, 419, 440, 473, 493, 503, 528, 571, 610, 631, 655, 667, 692, 734, 742, 753, 769, 795, 808, 815, 830, 851, 864, 874, 882, 899, 900, 909, 935, 944, 960, 972, 994, 1010, 1016, 1026, 1028, 1058, 1060, 1082, 1089, 1096, 1099, 1110, 1111, 1125, 1129, 1141, 1145, 1162, 1178, 1181, 1183, 1203, 1208, 1220, 1239, 1240, 1246, 1258, 1266, 1274, 1277, 1284, 1297, 1311, 1323, 1329, 1334, 1348, 1349, 1369, 1372, 1376, 1382, 1386, 1391, 1395, 1401, 1404, 1410, 1414, 1422, 1428, 1439, 1468, 1479, 1480, 1483, 1487, 1490, 1495, 1499, 1501, 1506, 1510, 1515, 1516, 1524, 1526, 1554, 1646, 3006, 3007, 3010, 3016, 3019, 3024, 3024, 3025, 3028, 3035, 3039, 3041, 3052, 3055, 3055, 3057, 3063, 3069, 3074, 3076, 3081, 3084, 3088, 3090, 3093, 3097, 3102, 3130, 3151, 3254, 3266, 3290
Zero-point energy: 311.8 kcal/mol
Entropy at 298.15 K (vibrations below 60 cm^-1 counted as 60): 635.9 J/(mol K)
Rotational constants (GHz): 0.319, 0.186, 0.151